## Tautomeric equilibria (computed, isolated molecules, 298.15 K, ±0.02 eV)

tautomer A: tautomer B, ΔH (A to B) (eV), ΔG (A to B) (eV), B at equilibrium (%)
CCC(N)C(=O)OCC(C)(C)C: CC=C(N)C(O)OCC(C)(C)C, 0.921, 0.919, <1
CCC(N)C(=O)OCC(C)(C)C: CCC(N)=C(O)OCC(C)(C)C, 1.008, 1.021, <1
CCC(N)C(=O)OCC(C)(C)C: CCC(=N)C(O)OCC(C)(C)C, 0.807, 0.830, <1
C#Cc1nn[nH]n1: C#Cc1nnn[nH]1, 0.054, 0.051, 12